Calculated positions (Å) and forces (kJ/mol/Å, ±0.9), distorted molecules. Atoms in the order of the SMILES, hydrogens last

C[S@](=O)COCOCC1CC1

Energy above the relaxed shape: 31.4 kJ/mol

C1: at (0.383, 2.919, 0.014); force (-0.2, -1.1, -1.6)
S2: at (0.430, 1.678, 1.309); force (6.0, 0.5, -0.5)
O3: at (0.646, 2.394, 2.591); force (-2.9, 0.5, 2.0)
C4: at (2.082, 1.040, 0.859); force (-2.7, -7.1, -14.6)
O5: at (2.117, 0.498, -0.432); force (26.0, 65.5, 0.2)
C6: at (2.038, -0.913, -0.461); force (337.1, 104.6, -159.5)
O7: at (0.926, -1.372, -0.042); force (-568.9, -199.0, 161.0)
C8: at (-0.258, -1.169, -0.898); force (93.0, 19.0, -2.6)
C9: at (-1.448, -1.934, -0.426); force (41.7, -13.2, 28.1)
C10: at (-2.811, -1.379, -0.733); force (2.1, 4.6, 1.0)
C11: at (-2.284, -1.350, 0.674); force (-4.1, -0.7, 1.3)
H12: at (1.205, 3.614, 0.178); force (0.4, -0.4, 0.2)
H13: at (0.470, 2.428, -0.954); force (0.8, 0.9, 1.2)
H14: at (-0.569, 3.437, 0.098); force (-1.3, 0.9, -0.1)
H15: at (2.330, 0.308, 1.630); force (0.2, -0.4, 1.3)
H16: at (2.755, 1.895, 0.922); force (0.9, 2.5, 2.7)
H17: at (2.217, -1.177, -1.506); force (32.9, 14.3, -19.5)
H18: at (2.804, -1.340, 0.188); force (33.7, 9.7, -6.4)
H19: at (0.039, -1.477, -1.908); force (-1.7, 2.0, 3.2)
H20: at (-0.491, -0.100, -0.924); force (5.3, -6.2, 4.2)
H21: at (-1.340, -3.009, -0.444); force (-2.2, 0.4, -0.1)
H22: at (-3.597, -2.080, -0.967); force (4.5, 0.2, -1.1)
H23: at (-2.861, -0.445, -1.273); force (-0.3, 2.1, -0.1)
H24: at (-2.717, -2.030, 1.390); force (-0.2, 0.4, -0.1)
H25: at (-1.966, -0.399, 1.076); force (0.0, -0.1, -0.4)

CC(=O)C(=N)CC1CC1

Energy above the relaxed shape: 14.9 kJ/mol

C1: at (2.055, -2.689, -0.649); force (-3.3, 0.5, 2.8)
C2: at (0.967, -1.750, -1.080); force (3.6, -0.8, 5.2)
O3: at (0.540, -1.710, -2.215); force (-1.9, -0.2, -4.9)
C4: at (0.397, -0.808, -0.044); force (-1.2, 1.0, 3.5)
N5: at (0.875, -0.883, 1.135); force (-0.2, -0.6, -3.3)
C6: at (-0.678, 0.133, -0.525); force (6.0, 4.8, -6.1)
C7: at (-1.261, 0.991, 0.560); force (181.3, 172.8, -254.5)
C8: at (-1.782, 2.354, 0.212); force (3.7, 2.1, -0.8)
C9: at (-0.512, 2.219, 1.006); force (-1.8, 3.1, -3.3)
H10: at (2.334, -3.317, -1.488); force (0.6, -1.4, -1.6)
H11: at (1.718, -3.292, 0.193); force (0.7, 1.1, -2.3)
H12: at (2.912, -2.119, -0.295); force (1.1, 0.1, 0.5)
H13: at (0.427, -0.192, 1.737); force (0.3, 0.7, 1.0)
H14: at (-0.248, 0.759, -1.313); force (-0.7, -2.0, 0.3)
H15: at (-1.449, -0.456, -1.024); force (-0.9, -0.5, -0.4)
H16: at (-1.765, 0.503, 1.267); force (-188.2, -180.8, 264.1)
H17: at (-2.662, 2.706, 0.726); force (0.0, -0.3, 0.2)
H18: at (-1.699, 2.668, -0.818); force (0.0, 0.5, -0.2)
H19: at (0.418, 2.436, 0.503); force (0.9, 0.7, 0.1)
H20: at (-0.540, 2.488, 2.051); force (0.1, -0.6, -0.2)